Enthalpies of homolysis (computed, isolated molecules, 298.15 K, machine-learned potential, ±0.5 kcal/mol)

CCCCCC(N)=O:

| bond | radicals formed | enthalpy of homolysis (kcal/mol) |
| --- | --- | --- |
| C-C | [CH3] (methyl radical) + [CH2]CCCC(N)=O | 89.5 |
| C-C | [CH2]C (ethyl radical) + [CH2]CCC(N)=O | 88.8 |
| C-C | [CH2]CC + [CH2]CC(N)=O | 89.3 |
| C-C | [CH2]CCC + [CH2]C(N)=O | 86.2 |
| C-C | [CH2]CCCC + N[C]=O | 87.5 |
| C-N | CCCCC[C]=O + [NH2] (amino radical) | 98.5 |
| C-H | [CH2]CCCCC(N)=O + [H] (hydrogen atom) | 101.4 |
| C-H | C[CH]CCCC(N)=O + [H] (hydrogen atom) | 98.6 |
| C-H | CC[CH]CCC(N)=O + [H] (hydrogen atom) | 99.3 |
| C-H | CCC[CH]CC(N)=O + [H] (hydrogen atom) | 99.5 |
| C-H | CCCC[CH]C(N)=O + [H] (hydrogen atom) | 94.3 |
| N-H | CCCCCC([NH])=O + [H] (hydrogen atom) | 111.9 |

C#Cc1cnc(C(F)(F)F)nc1:

| bond | radicals formed | enthalpy of homolysis (kcal/mol) |
| --- | --- | --- |
| C-C | [C]#C + FC(F)(F)c1nc[c]cn1 | 140.9 |
| C-C | C#Cc1cn[c]nc1 + F[C](F)F | 103.4 |
| C-F | C#Cc1cnc([C](F)F)nc1 + [F] (fluorine atom) | 116.0 |
| C-H | [C]#Cc1cnc(C(F)(F)F)nc1 + [H] (hydrogen atom) | 134.2 |
| C-H | C#Cc1[c]nc(C(F)(F)F)nc1 + [H] (hydrogen atom) | 108.7 |